Calculated positions (Å) and forces (eV/Å, ±0.009), distorted molecules. Atoms in the order of the SMILES, hydrogens last

C#CC[C@@H](Br)C#N

Energy above the relaxed shape: 0.856 eV

atom x y z Fx Fy Fz
C1 -1.572 -1.105 1.445 2.043 1.998 -0.945
C2 -0.812 -0.206 0.995 -5.282 -6.320 3.374
C3 -0.025 0.747 0.428 0.918 4.728 -1.156
C4 0.418 0.397 -0.961 2.766 -0.921 1.234
Br5 1.366 1.851 -1.773 0.350 0.169 -0.112
C6 1.205 -0.855 -0.946 -4.254 7.079 -0.501
N7 1.860 -1.732 -0.862 4.596 -6.494 0.507
H8 -2.154 -1.939 1.898 0.853 1.336 -0.719
H9 -0.609 1.731 0.313 0.748 -1.217 0.292
H10 0.832 0.993 1.049 0.199 -0.010 0.007
H11 -0.355 0.216 -1.576 -2.936 -0.347 -1.979

CC[C@H]1C=C[C@H](SC)C=C1

Energy above the relaxed shape: 0.350 eV

atom x y z Fx Fy Fz
C1 -0.752 2.369 -1.541 -1.477 -0.253 -2.347
C2 0.114 2.403 -0.380 0.554 -1.560 2.401
C3 0.355 0.981 0.309 -0.439 -0.007 -1.801
C4 -0.941 0.369 0.778 1.229 1.174 -0.209
C5 -1.336 -0.831 0.426 -1.880 -0.669 1.018
C6 -0.555 -1.753 -0.372 0.909 -1.714 -0.340
S7 -0.045 -3.267 0.604 -0.134 0.631 0.247
C8 0.954 -2.430 1.859 1.092 -1.472 -0.473
C9 0.661 -1.188 -0.981 0.270 1.108 -0.380
C10 1.063 0.050 -0.679 0.253 0.765 0.371
H11 -0.353 1.737 -2.354 -0.044 0.283 0.299
H12 -0.930 3.371 -1.964 0.151 -0.314 0.159
H13 -1.741 1.951 -1.315 0.195 0.092 0.080
H14 1.075 2.805 -0.593 0.861 0.421 -0.263
H15 -0.332 3.014 0.387 -0.098 0.434 0.384
H16 1.008 1.150 1.144 0.366 0.160 0.567
H17 -1.559 0.982 1.396 -0.393 0.308 0.378
H18 -2.300 -1.192 0.840 0.699 0.088 -0.466
H19 -1.144 -2.238 -1.129 -0.501 -0.138 -0.457
H20 1.309 -3.237 2.519 -0.055 0.258 -0.230
H21 1.834 -1.967 1.390 -0.409 0.044 0.241
H22 0.390 -1.764 2.454 -0.607 0.859 0.384
H23 1.209 -1.732 -1.745 -0.202 -0.236 0.252
H24 1.951 0.477 -1.166 -0.340 -0.264 0.188

COc1ccc([C@@H]2NC(=O)[C@@H]2OC(F)(F)F)cc1

Energy above the relaxed shape: 0.376 eV

atom x y z Fx Fy Fz
C1 0.236 0.744 4.454 -0.629 -1.158 0.145
O2 0.394 1.619 3.410 0.000 0.866 -2.083
C3 0.062 1.184 2.140 0.693 1.456 0.016
C4 0.312 2.095 1.104 0.060 0.515 0.352
C5 -0.011 1.786 -0.207 -0.221 -1.144 -0.021
C6 -0.550 0.533 -0.525 -0.438 -0.438 1.336
C7 -0.860 0.167 -1.949 0.262 1.015 0.471
N8 -2.049 -0.640 -2.155 0.293 -0.417 -0.125
C9 -1.387 -1.763 -2.584 -1.483 -0.641 -0.807
O10 -1.796 -2.857 -2.915 0.736 0.870 0.409
C11 -0.058 -1.000 -2.560 0.052 -0.855 -0.443
O12 0.856 -1.693 -1.770 2.018 0.100 0.403
C13 2.190 -1.312 -1.946 -2.276 -0.374 -0.547
F14 2.610 -1.651 -3.172 0.103 0.148 0.343
F15 2.913 -1.900 -1.051 0.398 -0.502 0.412
F16 2.305 -0.006 -1.814 0.328 0.634 -0.144
C17 -0.814 -0.372 0.564 0.267 0.420 -3.803
C18 -0.477 -0.045 1.819 0.106 0.141 2.291
H19 0.589 1.244 5.332 0.000 0.144 0.476
H20 -0.808 0.430 4.540 -0.044 0.146 0.346
H21 0.809 -0.153 4.276 0.401 -0.438 0.153
H22 0.737 3.075 1.323 -0.107 -0.339 0.144
H23 0.179 2.473 -1.009 0.109 0.356 -0.106
H24 -0.816 1.069 -2.573 -0.086 -0.171 0.093
H25 -3.023 -0.460 -2.010 -0.189 0.059 0.078
H26 0.344 -0.818 -3.555 -0.087 0.118 -0.018
H27 -1.185 -1.356 0.316 -0.162 0.011 0.187
H28 -0.668 -0.734 2.606 -0.107 -0.522 0.435

CS/C=N\OC(=O)CCC(C)=O

Energy above the relaxed shape: 2.568 eV

atom x y z Fx Fy Fz
C1 -3.890 2.095 3.172 1.192 -0.365 -0.242
S2 -2.366 1.070 2.435 -3.331 -0.354 2.510
C3 -1.525 2.264 1.573 -8.737 2.078 5.891
N4 -0.660 1.904 0.906 9.585 -1.897 -7.179
O5 -0.302 0.507 1.004 0.118 2.723 -1.391
C6 0.691 0.289 0.016 0.494 -0.181 0.704
O7 1.251 1.029 -0.756 -1.459 -0.638 1.360
C8 0.952 -1.147 0.281 3.238 -0.875 -1.630
C9 2.055 -1.639 -0.794 -4.610 -3.947 0.588
C10 1.334 -1.597 -2.157 4.409 -0.279 -0.929
C11 2.319 -1.601 -3.382 -1.935 2.780 -0.306
O12 0.173 -1.615 -2.317 -2.928 0.037 0.007
H13 -4.460 1.334 3.804 0.757 1.248 -1.001
H14 -4.495 2.551 2.330 0.664 -0.807 1.060
H15 -3.419 2.907 3.799 -0.755 -0.987 -0.557
H16 -2.013 3.232 1.571 0.740 0.401 -0.298
H17 -0.001 -1.635 0.203 -0.057 -0.681 -0.071
H18 1.391 -1.253 1.272 -0.354 0.052 0.099
H19 2.384 -2.793 -0.649 -0.756 2.667 -0.129
H20 2.877 -1.058 -0.886 2.582 1.884 0.281
H21 3.133 -2.208 -3.167 1.312 -1.562 0.084
H22 2.817 -0.550 -3.487 -1.243 -1.605 0.088
H23 1.716 -1.870 -4.304 1.073 0.309 1.059

O=C(OCOC(F)(F)F)OCC1CCC1

Energy above the relaxed shape: 1.498 eV

atom x y z Fx Fy Fz
O1 -0.012 1.487 0.851 0.333 3.484 7.749
C2 -0.064 1.045 -0.165 -0.846 -4.354 -10.598
O3 -0.837 1.510 -1.308 1.030 -0.350 1.353
C4 -1.460 2.704 -1.056 0.068 0.755 2.956
O5 -0.523 3.840 -1.098 -0.135 -0.895 -2.131
C6 -0.393 4.302 -2.382 -1.850 -0.037 -0.635
F7 -0.047 3.449 -3.364 -0.631 -0.876 0.948
F8 -1.573 4.872 -2.780 0.009 -0.695 0.140
F9 0.464 5.231 -2.474 2.093 1.963 0.986
O10 0.523 -0.056 -0.709 0.208 0.499 1.332
C11 1.340 -0.803 0.256 -2.112 1.309 1.955
C12 0.438 -1.703 1.141 0.792 1.919 -0.134
C13 1.216 -2.677 2.065 -1.397 -0.425 -0.123
C14 0.085 -3.686 1.711 0.968 -2.125 -1.323
C15 -0.261 -2.886 0.413 -2.771 2.126 4.180
H16 -1.747 2.729 0.058 -0.064 0.148 -1.855
H17 -2.287 2.844 -1.747 0.181 0.034 0.063
H18 2.002 -1.363 -0.325 1.063 -0.784 -0.839
H19 1.842 -0.077 0.930 0.041 -0.430 -0.643
H20 -0.215 -1.022 1.784 0.478 -1.067 -1.062
H21 2.099 -3.031 1.556 0.605 0.152 0.241
H22 1.345 -2.447 3.141 0.198 -0.007 -0.845
H23 0.426 -4.758 1.489 -0.602 1.369 0.699
H24 -0.716 -3.670 2.423 -0.385 -0.086 0.276
H25 0.260 -3.145 -0.410 1.605 -1.081 -2.684
H26 -1.347 -2.682 0.204 1.122 -0.545 -0.006

O=C(O)C[C@@H](O)/C=C\C(=O)c1cccs1

Energy above the relaxed shape: 0.356 eV

atom x y z Fx Fy Fz
O1 1.699 1.436 -2.487 -0.728 0.421 -0.074
C2 2.806 1.158 -2.129 0.232 -1.077 0.123
O3 3.903 1.566 -2.765 0.326 1.059 -1.018
C4 3.159 0.211 -1.009 0.432 1.503 0.438
C5 1.950 -0.349 -0.322 1.069 -0.794 0.598
O6 2.470 -1.298 0.630 -0.472 0.258 -0.062
C7 1.138 0.711 0.323 -2.798 -0.916 0.930
C8 -0.136 0.533 0.840 2.729 0.318 -0.846
C9 -0.804 -0.753 0.835 -0.644 -1.681 -0.024
O10 -0.223 -1.839 0.727 0.291 0.415 -0.015
C11 -2.265 -0.798 0.966 -0.165 2.368 0.095
C12 -3.087 0.342 1.041 -1.497 -2.874 0.109
C13 -4.462 -0.067 1.156 -0.446 0.326 0.257
C14 -4.637 -1.442 1.189 1.670 1.310 -0.226
S15 -3.134 -2.254 1.049 -0.132 -0.216 -0.001
H16 3.619 2.155 -3.506 0.217 -0.667 0.825
H17 3.781 -0.563 -1.410 0.271 -0.506 -0.196
H18 3.800 0.783 -0.299 -0.391 -0.442 -0.292
H19 1.383 -0.886 -1.051 -0.716 -0.289 -0.479
H20 1.691 -1.799 0.935 0.264 0.295 -0.201
H21 1.542 1.685 0.375 0.422 0.918 0.087
H22 -0.611 1.373 1.291 -0.364 0.374 0.149
H23 -2.819 1.357 1.038 0.621 0.915 -0.103
H24 -5.316 0.633 1.262 0.785 -0.551 -0.155
H25 -5.516 -2.005 1.290 -0.978 -0.467 0.081